# Calculated geometry (gas phase, Å, at the energy minimum)

## C[Si](C)(C)[C@@H]1O[C@@H]1CC#N, C7H13NOSi

23
C7H13NOSi
C 0.319 -0.455 2.161
H 1.292 -0.156 2.552
O 0.919 0.949 -1.932
H -0.402 -0.379 2.976
C 0.276 -2.575 -1.187
H 0.381 -1.502 1.863
H -0.505 3.037 0.348
N 0.333 -3.456 -0.441
C -1.863 0.091 0.075
Si -0.194 0.614 0.724
C -0.254 2.414 1.207
H -1.006 2.584 1.978
H 2.144 0.831 -0.212
C 1.278 -0.404 -1.734
H -1.939 -0.988 -0.059
C 1.174 0.482 -0.568
H -2.626 0.381 0.801
H 0.342 -1.764 -3.113
H -0.765 -0.963 -2.003
H 2.275 -0.656 -2.080
C 0.217 -1.423 -2.086
H 0.707 2.752 1.597
H -2.104 0.585 -0.867

Rotational constants (GHz): 1.502, 0.878, 0.701

## C=CO[C@@H](/C=C\B(O)O)[N+](=O)[O-], C5H8BNO5

20
C5H8BNO5
C -1.104 -0.525 1.882
H 1.575 3.171 -1.193
H -0.421 -2.054 -0.229
H -1.565 1.462 1.295
O -1.582 1.134 -1.960
C -0.154 0.635 -0.125
C 1.800 1.243 -2.042
H 1.502 0.207 -2.093
H 2.569 1.575 -2.720
O -1.119 -0.948 -1.576
N -1.029 0.256 -1.345
H 0.447 -3.350 2.724
O 0.298 1.924 -0.270
H -1.746 -0.421 2.749
C -1.015 0.551 1.093
H 0.647 -0.102 -0.145
C 1.274 2.136 -1.210
O -0.036 -2.483 0.547
O 0.008 -2.513 2.889
B -0.347 -1.896 1.730

Rotational constants (GHz): 1.535, 0.572, 0.543

## COc1ccc(C(O)(O)Cc2ccncc2)cc1, C14H15NO3

33
C14H15NO3
H -0.276 1.679 0.401
C 1.300 -2.248 1.900
H -3.858 0.599 0.099
C 2.618 -2.044 1.488
O -1.762 -1.029 -0.706
H -0.847 3.283 -1.348
C 0.508 -0.838 0.102
H 5.208 -1.449 1.878
C -2.201 1.830 -0.512
C -1.872 2.943 -1.282
O -0.204 0.215 -1.877
C -2.877 3.626 -1.960
C -3.544 1.462 -0.470
O 3.570 -2.676 2.222
H 3.889 -1.065 0.045
C -4.474 2.211 -1.178
C 0.259 -1.650 1.213
H 1.117 -2.881 2.757
C 1.821 -0.637 -0.297
C 4.914 -2.498 1.817
H -1.470 -1.799 -1.202
H 5.514 -3.083 2.506
H -0.921 0.705 -2.293
H -5.522 1.942 -1.153
C 2.880 -1.237 0.386
H -0.760 -1.821 1.531
H -2.636 4.494 -2.559
H 5.070 -2.860 0.800
H -1.516 0.679 1.161
H 2.025 -0.016 -1.156
N -4.164 3.281 -1.919
C -0.650 -0.165 -0.601
C -1.141 1.047 0.206

Rotational constants (GHz): 1.512, 0.167, 0.160

## CC(=O)[P@@H]CCC#N, C5H8NOP

16
C5H8NOP
H 2.324 -0.148 0.398
H -0.466 -0.805 -1.432
C -0.165 1.393 -0.397
P 0.677 0.015 -1.319
H 1.292 -1.694 2.052
C 0.680 -1.175 1.314
N -1.351 -2.695 0.667
C 1.525 -0.820 0.086
H 0.303 -0.267 1.782
C -0.455 -2.032 0.975
H 1.996 -1.714 -0.322
H -1.686 2.881 -0.527
H -2.240 1.214 -0.815
C -1.438 1.932 -0.992
H -1.337 2.051 -2.070
O 0.340 1.864 0.601

Rotational constants (GHz): 2.374, 1.137, 1.057

## CC(=O)NC(=N)CCC#N, C6H9N3O

19
C6H9N3O
H 2.932 1.743 0.451
N 0.055 -0.126 -2.848
H 3.700 0.158 0.589
H -0.201 -0.745 2.546
N -1.065 -0.643 2.019
C -1.969 0.155 -0.058
C -0.834 -0.083 0.904
H -2.869 -0.694 -1.835
C -0.838 -0.451 -2.187
C 2.808 0.678 0.256
O 1.745 -0.330 2.151
H -1.833 -1.814 -0.958
N 0.415 0.346 0.426
C 1.633 0.169 1.049
H -2.884 -0.033 0.496
H 0.448 0.718 -0.509
H 2.669 0.537 -0.815
C -1.937 -0.779 -1.279
H -1.975 1.193 -0.396

Rotational constants (GHz): 1.828, 1.021, 0.696